**Calculated conformers (gas phase, atoms numbered as in the SMILES, hydrogens last, from a machine-learned potential, ±0.4 kJ/mol)**

NC(=O)c1ccc(CO[C@H]2NS[C@H]3[C@H](/C=N\O)[C@@H](S)CC[C@H]32)cn1:

conformer	shape	relative energy (kJ/mol)
1	H25-N1-C2-O3 180°; N1-C2-C4-C5 180°; C6-C7-C8-O9 -115°; C7-C8-O9-C10 -163°; C8-O9-C10-N11 58°	0.00
2	H25-N1-C2-O3 180°; N1-C2-C4-C5 -180°; C6-C7-C8-O9 176°; C7-C8-O9-C10 180°; C8-O9-C10-N11 60°	3.06
3	H25-N1-C2-O3 0°; N1-C2-C4-C5 180°; C6-C7-C8-O9 53°; C7-C8-O9-C10 74°; C8-O9-C10-N11 74°	7.63
4	H25-N1-C2-O3 0°; N1-C2-C4-C5 180°; C6-C7-C8-O9 -28°; C7-C8-O9-C10 176°; C8-O9-C10-N11 71°	14.09
5	H25-N1-C2-O3 -180°; N1-C2-C4-C5 -180°; C6-C7-C8-O9 -117°; C7-C8-O9-C10 79°; C8-O9-C10-N11 94°	23.74

NC(=O)c1ccc(CO[C@H]2NS[C@H]3[C@@H](/C=N\O)[C@@H](S)CC[C@H]32)cn1:

conformer	shape	relative energy (kJ/mol)
1	H25-N1-C2-O3 0°; N1-C2-C4-C5 180°; C6-C7-C8-O9 -42°; C7-C8-O9-C10 174°; C8-O9-C10-N11 69°	0.00
2	H25-N1-C2-O3 1°; N1-C2-C4-C5 -179°; C6-C7-C8-O9 150°; C7-C8-O9-C10 -92°; C8-O9-C10-N11 55°; S12 on C13 axial; C15 on C14 equatorial; S19 on C18 axial; C10 on C22 equatorial	1.34
3	H25-N1-C2-O3 0°; N1-C2-C4-C5 180°; C6-C7-C8-O9 67°; C7-C8-O9-C10 69°; C8-O9-C10-N11 133°	7.43
4	H25-N1-C2-O3 -180°; N1-C2-C4-C5 180°; C6-C7-C8-O9 -122°; C7-C8-O9-C10 72°; C8-O9-C10-N11 74°	9.56
5	H25-N1-C2-O3 -1°; N1-C2-C4-C5 -180°; C6-C7-C8-O9 174°; C7-C8-O9-C10 -180°; C8-O9-C10-N11 167°; S12 on C13 axial; C15 on C14 equatorial; S19 on C18 axial; C10 on C22 equatorial	10.43

NC(=O)c1ccc(CO[C@H]2NS[C@@H]3[C@H](/C=N/O)[C@@H](S)CC[C@@H]32)cn1:

conformer	shape	relative energy (kJ/mol)
1	H25-N1-C2-O3 0°; N1-C2-C4-C5 179°; C6-C7-C8-O9 -41°; C7-C8-O9-C10 -93°; C8-O9-C10-N11 55°; S12 on C13 axial; C15 on C14 equatorial; S19 on C18 equatorial; C10 on C22 equatorial	0.00
2	H25-N1-C2-O3 -1°; N1-C2-C4-C5 179°; C6-C7-C8-O9 -119°; C7-C8-O9-C10 75°; C8-O9-C10-N11 149°; S12 on C13 axial; C15 on C14 equatorial; S19 on C18 equatorial; C10 on C22 equatorial	9.02
3	H25-N1-C2-O3 -1°; N1-C2-C4-C5 180°; C6-C7-C8-O9 46°; C7-C8-O9-C10 -162°; C8-O9-C10-N11 75°; S12 on C13 axial; C15 on C14 equatorial; S19 on C18 equatorial; C10 on C22 equatorial	10.05
4	H25-N1-C2-O3 0°; N1-C2-C4-C5 -180°; C6-C7-C8-O9 -116°; C7-C8-O9-C10 69°; C8-O9-C10-N11 75°; S12 on C13 axial; C15 on C14 equatorial; S19 on C18 equatorial; C10 on C22 equatorial	10.59
5	H25-N1-C2-O3 -179°; N1-C2-C4-C5 -180°; C6-C7-C8-O9 48°; C7-C8-O9-C10 -178°; C8-O9-C10-N11 159°; S12 on C13 axial; C15 on C14 equatorial; S19 on C18 equatorial; C10 on C22 equatorial	11.73

COC(=O)Cc1cccc(CC#N)c1:

conformer	shape	relative energy (kJ/mol)
1	C1-O2-C3-O4 -1°; O2-C3-C5-C6 -96°; C3-C5-C6-C7 115°; C9-C10-C11-C12 -4°	0.00
2	C1-O2-C3-O4 1°; O2-C3-C5-C6 97°; C3-C5-C6-C7 -106°; C9-C10-C11-C12 -85°	2.56
3	C1-O2-C3-O4 2°; O2-C3-C5-C6 84°; C3-C5-C6-C7 -98°; C9-C10-C11-C12 -88°	2.86
4	C1-O2-C3-O4 -2°; O2-C3-C5-C6 -88°; C3-C5-C6-C7 -77°; C9-C10-C11-C12 89°	3.04

O=C(Nc1ccccn1)N[C@]12CCCCC[C@H]1O2:

conformer	shape	relative energy (kJ/mol)
1	O1-C2-N3-C4 179°; C2-N3-C4-C5 -177°; O1-C2-N10-C11 -2°; C2-N10-C11-C12 102°; hydrogen bond N10-H···N9 1.91 Å	0.00
2	O1-C2-N3-C4 -174°; C2-N3-C4-C5 177°; O1-C2-N10-C11 9°; C2-N10-C11-C12 -66°; hydrogen bond N10-H···N9 1.91 Å	3.65
3	O1-C2-N3-C4 -173°; C2-N3-C4-C5 175°; O1-C2-N10-C11 9°; C2-N10-C11-C12 -63°; hydrogen bond N10-H···N9 1.90 Å	4.41
4	O1-C2-N3-C4 178°; C2-N3-C4-C5 -179°; O1-C2-N10-C11 -2°; C2-N10-C11-C12 81°; hydrogen bond N10-H···N9 1.94 Å	6.10
5	O1-C2-N3-C4 -3°; C2-N3-C4-C5 -5°; O1-C2-N10-C11 152°; C2-N10-C11-C12 -63°; hydrogen bond N3-H···O18 2.16 Å	9.56

CC(C)[C@H]1CC[C@H](c2ccccc2)[C@@H](C#N)C1:

conformer	shape	relative energy (kJ/mol)
1	C1-C2-C4-C5 57°; C6-C7-C8-C9 120°; C2 on C4 equatorial; C8 on C7 equatorial; C15 on C14 equatorial	0.00
2	C1-C2-C4-C5 168°; C6-C7-C8-C9 -59°; C2 on C4 equatorial; C8 on C7 equatorial; C15 on C14 equatorial	0.06
3	C1-C2-C4-C5 65°; C6-C7-C8-C9 148°	25.32
4	C1-C2-C4-C5 71°; C6-C7-C8-C9 -34°	26.39
5	C1-C2-C4-C5 169°; C6-C7-C8-C9 -66°	27.87